# Reaction enthalpies from bond strengths (computed, isolated molecules, 298.15 K, bond dissociation enthalpies in kJ/mol, ±2 kJ/mol)

CC(=O)NN1CCOCC1 + S -> SN1CCOCC1 + CC(N)=O; broken N-N in CC(=O)NN1CCOCC1 300, S-H in S 380; formed N-S in SN1CCOCC1 262, N-H in CC(N)=O 467; ΔH 680 - 729 = -49 kJ/mol

O=C(Cl)Cc1ccco1 + BrBr -> O=C(Cl)Br + BrCc1ccco1; broken C-C in O=C(Cl)Cc1ccco1 291, Br-Br in BrBr 192; formed C-Br in O=C(Cl)Br 258, C-Br in BrCc1ccco1 228; ΔH 483 - 486 = -3 kJ/mol

C=Cc1ccnc(Cl)c1 + N -> NCl + C=Cc1ccncc1; broken Cl-C in C=Cc1ccnc(Cl)c1 389, N-H in N 449; formed Cl-N in NCl 256, C-H in C=Cc1ccncc1 449; ΔH 838 - 705 = 133 kJ/mol

Nc1ccc(C2OC2CC(=O)O)cc1 + OO -> Nc1ccc(O)cc1 + O=C(O)CC1OC1O; broken C-C in Nc1ccc(C2OC2CC(=O)O)cc1 465, O-O in OO 210; formed C-O in Nc1ccc(O)cc1 462, C-O in O=C(O)CC1OC1O 445; ΔH 675 - 907 = -232 kJ/mol

CC#CCN=NC + Cl -> CC#CCl + CN=NC; broken C-C in CC#CCN=NC 461, Cl-H in Cl 431; formed C-Cl in CC#CCl 459, C-H in CN=NC 372; ΔH 892 - 831 = 61 kJ/mol

O=CC(=O)C(F)F + F -> O=CF + O=CC(F)F; broken C-C in O=CC(=O)C(F)F 298, F-H in F 570; formed C-F in O=CF 504, C-H in O=CC(F)F 384; ΔH 868 - 888 = -20 kJ/mol